Isomers of C18H22N2O2S, computed (gas phase, 298.15 K, machine-learned potential, ±1 kcal/mol)

isomer                                                 enthalpy above the lowest of these (kcal/mol)
C#C[C@@H]1CC[C@@H](SC(=C)[C@]2(/C=N/O)CCCc3cnoc3C2)C1  97.6
COC(=O)C1(CCc2ccccc2CCc2nncs2)CCC1                     0.0